**Reaction enthalpies from bond strengths (calculated, gas phase, 298.15 K, bond dissociation enthalpies in kcal/mol, ±0.5 kcal/mol)**

C=CCC1OC1C1CC1 + CCl (chloromethane) -> CC1CC1 (methylcyclopropane) + C=CCC1OC1Cl; broken C-C in C=CCC1OC1C1CC1 105.7, C-Cl in CCl (chloromethane) 83.6; formed C-C in CC1CC1 (methylcyclopropane) 98.5, C-Cl in C=CCC1OC1Cl 89.3; ΔH 189.3 - 187.8 = 1.5 kcal/mol